Conformers (computed, gas phase, atoms numbered as in the SMILES, hydrogens last, ±0.004 eV):

CO[C@@]12CCC[C@@H]1[C@@H](CCC[C@@]1(C(=O)S(C)(=O)=O)CCSC1)ON2:

conformer,shape,ΔE (eV)
1,C1-O2-C3-C4 63°; C7-C8-C9-C10 66°; C8-C9-C10-C11 -168°; C9-C10-C11-C12 170°; C10-C11-C12-C13 -61°,0.000
2,C1-O2-C3-C4 171°; C7-C8-C9-C10 177°; C8-C9-C10-C11 177°; C9-C10-C11-C12 176°; C10-C11-C12-C13 175°,0.106
3,C1-O2-C3-C4 63°; C7-C8-C9-C10 66°; C8-C9-C10-C11 -163°; C9-C10-C11-C12 -76°; C10-C11-C12-C13 64°,0.125
4,C1-O2-C3-C4 63°; C7-C8-C9-C10 168°; C8-C9-C10-C11 84°; C9-C10-C11-C12 -65°; C10-C11-C12-C13 -36°,0.131
5,C1-O2-C3-C4 171°; C7-C8-C9-C10 -67°; C8-C9-C10-C11 -179°; C9-C10-C11-C12 -176°; C10-C11-C12-C13 -171°,0.161

CO[C@@]12CCC[C@@H]1[C@@H](CCC[C@]1(C(=O)S(C)(=O)=O)CCSC1)ON2:

conformer,shape,ΔE (eV)
1,C1-O2-C3-C4 63°; C7-C8-C9-C10 -179°; C8-C9-C10-C11 -71°; C9-C10-C11-C12 -64°; C10-C11-C12-C13 -41°,0.000
2,C1-O2-C3-C4 72°; C7-C8-C9-C10 79°; C8-C9-C10-C11 -66°; C9-C10-C11-C12 -169°; C10-C11-C12-C13 66°,0.020
3,C1-O2-C3-C4 75°; C7-C8-C9-C10 41°; C8-C9-C10-C11 58°; C9-C10-C11-C12 66°; C10-C11-C12-C13 -100°,0.075
4,C1-O2-C3-C4 -177°; C7-C8-C9-C10 171°; C8-C9-C10-C11 57°; C9-C10-C11-C12 172°; C10-C11-C12-C13 -63°,0.109
5,C1-O2-C3-C4 -60°; C7-C8-C9-C10 -71°; C8-C9-C10-C11 174°; C9-C10-C11-C12 -66°; C10-C11-C12-C13 -39°,0.261

CO[C@@]12CCC[C@@H]1[C@H](CCC[C@@]1(C(=O)S(C)(=O)=O)CCSC1)ON2:

conformer,shape,ΔE (eV)
1,C1-O2-C3-C4 56°; C7-C8-C9-C10 179°; C8-C9-C10-C11 -179°; C9-C10-C11-C12 177°; C10-C11-C12-C13 -61°,0.000
2,C1-O2-C3-C4 -175°; C7-C8-C9-C10 -178°; C8-C9-C10-C11 -179°; C9-C10-C11-C12 176°; C10-C11-C12-C13 -62°,0.035
3,C1-O2-C3-C4 -175°; C7-C8-C9-C10 67°; C8-C9-C10-C11 -174°; C9-C10-C11-C12 177°; C10-C11-C12-C13 49°,0.098
4,C1-O2-C3-C4 61°; C7-C8-C9-C10 63°; C8-C9-C10-C11 176°; C9-C10-C11-C12 74°; C10-C11-C12-C13 -64°,0.104
5,C1-O2-C3-C4 67°; C7-C8-C9-C10 -174°; C8-C9-C10-C11 -57°; C9-C10-C11-C12 -62°; C10-C11-C12-C13 -39°,0.174